A relaxed molecule: calculated positions (pm); atoms in the order of the SMILES, hydrogens last

C1: at (-41.0, 316.0, -59.7)
P2: at (-133.0, 232.6, 76.4)
C3: at (-86.9, 335.8, 219.9)
C4: at (-17.7, 91.1, 106.0)
O5: at (29.7, 68.5, 216.0)
C6: at (7.9, 1.8, -10.2)
C7: at (102.8, -91.9, -3.9)
C8: at (133.7, -185.2, -114.4)
O9: at (57.1, -162.0, -227.6)
S10: at (103.8, -363.2, -65.9)
C11: at (-64.1, -344.0, -6.3)
O12: at (92.4, -426.0, -201.0)
H13: at (-44.4, 255.2, -149.9)
H14: at (-90.4, 410.6, -81.3)
H15: at (62.9, 335.3, -33.2)
H16: at (-122.1, 287.6, 310.8)
H17: at (-135.5, 432.8, 211.0)
H18: at (21.0, 349.0, 226.9)
H19: at (-49.9, 15.2, -100.8)
H20: at (161.0, -101.8, 87.1)
H21: at (241.0, -185.4, -136.6)
H22: at (59.1, -245.8, -277.6)
H23: at (-62.8, -295.8, 91.2)
H24: at (-104.1, -444.8, 1.6)
H25: at (-120.7, -285.6, -78.5)

Bonds of each atom but hydrogen, with their lengths:
C1: P2 184.2, H13 108.8, H14 108.9, H15 108.9
P2: C1 184.2, C3 182.7, C4 184.9
C3: P2 182.7, H16 108.7, H17 108.9, H18 108.9
C4: P2 184.9, O5 121.9, C6 148.8
O5: C4 121.9
C6: C4 148.8, C7 133.5, H19 108.3
C7: C6 133.5, C8 147.9, H20 108.5
C8: C7 147.9, O9 138.6, S10 186.9, H21 109.6
O9: C8 138.6, H22 97.6
S10: C8 186.9, C11 179.2, O12 149.4
C11: S10 179.2, H23 108.8, H24 108.7, H25 108.8
O12: S10 149.4

Double bonds: C4=O5, C6=C7, S10=O12

C8 [C@H]: H21, O9, S10 anticlockwise seen from C7
C6=C7 E: C4 and C8 on opposite sides

SMILES: CP(C)C(=O)/C=C/[C@H](O)[S@@](C)=O